**Bonds broken and formed (calculated, isolated molecules, 298.15 K, bond dissociation enthalpies in kcal/mol, machine-learned potential, ±0.6 kcal/mol)**

C=CNC(C=C)OC(C)=O + ammonia, N → C=CC(N)OC(C)=O + C=CN
Broken: C-N in C=CNC(C=C)OC(C)=O 60.9, N-H in ammonia, N 107.2
Formed: C-N in C=CC(N)OC(C)=O 77.1, N-H in C=CN 88.6
ΔH = 168.1 - 165.7 = 2.4 kcal/mol

CC(=O)Oc1cc(-c2ccccc2)oc1CN + chloromethane, CCl → methane, C + NCc1oc(-c2ccccc2)cc1OC(=O)CCl
Broken: H-C in CC(=O)Oc1cc(-c2ccccc2)oc1CN 98.4, C-Cl in chloromethane, CCl 83.6
Formed: H-C in methane, C 104.7, C-Cl in NCc1oc(-c2ccccc2)cc1OC(=O)CCl 76.3
ΔH = 182.0 - 181.0 = 1.0 kcal/mol

COC(=O)N1CCC(F)CC1 + chloromethane, CCl → methane, C + O=C(OCCl)N1CCC(F)CC1
Broken: H-C in COC(=O)N1CCC(F)CC1 99.9, C-Cl in chloromethane, CCl 83.6
Formed: H-C in methane, C 104.7, C-Cl in O=C(OCCl)N1CCC(F)CC1 83.7
ΔH = 183.5 - 188.4 = -4.9 kcal/mol